Conformers (computed, isolated molecules, atoms numbered as in the SMILES, hydrogens last, from a machine-learned potential, ±0.004 eV):

**CC(=O)OCc1cccc(-c2ccc(Cl)cc2)c1**

conformer: shape | energy above the lowest (eV)
- 1: C1-C2-O4-C5 -177°; C2-O4-C5-C6 83°; O4-C5-C6-C7 82°; C9-C10-C11-C12 -143° | 0.000
- 2: C1-C2-O4-C5 -175°; C2-O4-C5-C6 80°; O4-C5-C6-C7 77°; C9-C10-C11-C12 37° | 0.002
- 3: C1-C2-O4-C5 177°; C2-O4-C5-C6 -84°; O4-C5-C6-C7 100°; C9-C10-C11-C12 -141° | 0.019
- 4: C1-C2-O4-C5 -176°; C2-O4-C5-C6 86°; O4-C5-C6-C7 83°; C9-C10-C11-C12 -37° | 0.021
- 5: C1-C2-O4-C5 177°; C2-O4-C5-C6 -86°; O4-C5-C6-C7 95°; C9-C10-C11-C12 -39° | 0.022

**CS/N=C/C=C/O**

- 1: C1-S2-N3-C4 -180°; N3-C4-C5-C6 180°; C5-C6-O7-H14 0° | 0.000
- 2: C1-S2-N3-C4 180°; N3-C4-C5-C6 -180°; C5-C6-O7-H14 180° | 0.052
- 3: C1-S2-N3-C4 180°; N3-C4-C5-C6 -1°; C5-C6-O7-H14 0° | 0.119
- 4: C1-S2-N3-C4 -180°; N3-C4-C5-C6 1°; C5-C6-O7-H14 -180° | 0.149